# Conformers of C/C=C\C=N/CCl, computed (gas phase, atoms numbered as in the SMILES, hydrogens last, ±0.004 eV)

conformer: shape, energy above the lowest (eV)
- 1: C2-C3-C4-N5 -174°; C4-N5-C6-Cl7 -76°, 0.000
- 2: C2-C3-C4-N5 180°; C4-N5-C6-Cl7 179°, 0.043
- 3: C2-C3-C4-N5 -56°; C4-N5-C6-Cl7 -134°, 0.106
- 4: C2-C3-C4-N5 -63°; C4-N5-C6-Cl7 126°, 0.116